**Calculated deprotonation enthalpies (gas phase, 298.15 K, machine-learned potential, ±0.6 kcal/mol)**

**CS(=O)(=O)C1CCSCN1**

ion formed	atom	deprotonation enthalpy (kcal/mol)
CS(=O)(=O)C1CCSC[N-]1	N	360.6
[CH2-]S(=O)(=O)C1CCSCN1	C	362.3
CS(=O)(=O)[C-]1CCSCN1	C	366.0

**OCC1CCCC(O)O1**

ion formed	atom	deprotonation enthalpy (kcal/mol)
[O-]C1CCCC(CO)O1	O	359.3
[O-]CC1CCCC(O)O1	O	372.8

**CCc1ccncc1OC(C)=O**

ion formed	atom	deprotonation enthalpy (kcal/mol)
[CH2-]C(=O)Oc1cnccc1CC	C	358.8

**O=Cc1cccc(C(=O)Cc2ccccc2)c1**

ion formed	atom	deprotonation enthalpy (kcal/mol)
O=Cc1cccc(C(=O)[CH-]c2ccccc2)c1	C	339.2

**C#Cc1cc(C(=O)O)cc(C(C)(C)C)n1**

ion formed	atom	deprotonation enthalpy (kcal/mol)
C#Cc1cc(C(=O)[O-])cc(C(C)(C)C)n1	O	331.5
[C-]#Cc1cc(C(=O)O)cc(C(C)(C)C)n1	C	364.1

**CCCC(O)=CCc1ccccc1**

ion formed	atom	deprotonation enthalpy (kcal/mol)
CCCC([O-])=CCc1ccccc1	O	348.9